Electron affinities of radicals, computed (gas phase, 298.15 K, ±0.6 kcal/mol)

radical: anion | electron affinity (kcal/mol)
- COC(=O)c1cc(Br)cc(C[O])c1: COC(=O)c1cc(Br)cc(C[O-])c1 | 58.8